Conformers (calculated, gas phase, atoms numbered as in the SMILES, hydrogens last, machine-learned potential, ±0.4 kJ/mol):

CO[C@@]12CCCC[C@@H]1C[C@@H](NC[C@H]1CCSC1)CC2:

conformer  shape                                                                                                                                                                                                                        ΔE (kJ/mol)
1          C1-O2-C3-C4 63°; C9-C10-N11-C12 -67°; C10-N11-C12-C13 -177°; N11-C12-C13-C14 62°; O2 on C3 equatorial; C19 on C3 axial; C9 on C8 equatorial; O2 on C3 axial; C4 on C3 equatorial; C7 on C8 axial; N11 on C10 equatorial      0.0
2          C1-O2-C3-C4 -72°; C9-C10-N11-C12 -172°; C10-N11-C12-C13 -103°; N11-C12-C13-C14 -179°; O2 on C3 equatorial; C19 on C3 axial; C9 on C8 equatorial; O2 on C3 axial; C4 on C3 equatorial; C7 on C8 axial; N11 on C10 equatorial  6.2
3          C1-O2-C3-C4 -72°; C9-C10-N11-C12 69°; C10-N11-C12-C13 179°; N11-C12-C13-C14 64°; O2 on C3 equatorial; C19 on C3 axial; C9 on C8 equatorial; O2 on C3 axial; C4 on C3 equatorial; C7 on C8 axial; N11 on C10 equatorial       8.0
4          C1-O2-C3-C4 -71°; C9-C10-N11-C12 69°; C10-N11-C12-C13 179°; N11-C12-C13-C14 179°; O2 on C3 equatorial; C19 on C3 axial; C9 on C8 equatorial; O2 on C3 axial; C4 on C3 equatorial; C7 on C8 axial; N11 on C10 equatorial      8.1
5          C1-O2-C3-C4 64°; C9-C10-N11-C12 90°; C10-N11-C12-C13 -76°; N11-C12-C13-C14 99°; O2 on C3 equatorial; C19 on C3 axial; C9 on C8 equatorial; O2 on C3 axial; C4 on C3 equatorial; C7 on C8 axial; N11 on C10 equatorial        19.1

CO[C@@]12CCCC[C@@H]1C[C@H](NC[C@@H]1CCSC1)CC2:

conformer  shape                                                                                                                                                                                                               ΔE (kJ/mol)
1          C1-O2-C3-C4 63°; C9-C10-N11-C12 160°; C10-N11-C12-C13 171°; N11-C12-C13-C14 -56°; O2 on C3 equatorial; C19 on C3 axial; C9 on C8 equatorial; O2 on C3 axial; C4 on C3 equatorial; C7 on C8 axial; N11 on C10 axial  0.0
2          C1-O2-C3-C4 -56°; C9-C10-N11-C12 73°; C10-N11-C12-C13 176°; N11-C12-C13-C14 -179°                                                                                                                                   24.0
3          C1-O2-C3-C4 63°; C9-C10-N11-C12 168°; C10-N11-C12-C13 -176°; N11-C12-C13-C14 -57°                                                                                                                                   24.8
4          C1-O2-C3-C4 61°; C9-C10-N11-C12 171°; C10-N11-C12-C13 -176°; N11-C12-C13-C14 -178°                                                                                                                                  24.9
5          C1-O2-C3-C4 60°; C9-C10-N11-C12 176°; C10-N11-C12-C13 -175°; N11-C12-C13-C14 -176°                                                                                                                                  25.2

CN(C)/C=C/c1cccc(-c2ccccc2)c1:

conformer  shape                                                    ΔE (kJ/mol)
1          C1-N2-C4-C5 146°; C4-C5-C6-C7 157°; C9-C10-C11-C12 140°  0.0
2          C1-N2-C4-C5 7°; C4-C5-C6-C7 -21°; C9-C10-C11-C12 39°     0.2
3          C1-N2-C4-C5 7°; C4-C5-C6-C7 -19°; C9-C10-C11-C12 141°    0.2

Fc1ccc([C@@H]2C[C@@H]2/C=C\c2ccncc2)cc1:

conformer  shape                                                      ΔE (kJ/mol)
1          C4-C5-C6-C7 144°; C7-C8-C9-C10 161°; C9-C10-C11-C12 -145°  0.0
2          C4-C5-C6-C7 135°; C7-C8-C9-C10 164°; C9-C10-C11-C12 35°    0.1
3          C4-C5-C6-C7 149°; C7-C8-C9-C10 134°; C9-C10-C11-C12 144°   0.1
4          C4-C5-C6-C7 162°; C7-C8-C9-C10 49°; C9-C10-C11-C12 -148°   6.4

Fc1ccc([C@@H]2C[C@H]2/C=C/c2ccncc2)cc1:

conformer  shape                                                     ΔE (kJ/mol)
1          C4-C5-C6-C7 -33°; C7-C8-C9-C10 -146°; C9-C10-C11-C12 5°   0.0
2          C4-C5-C6-C7 131°; C7-C8-C9-C10 -146°; C9-C10-C11-C12 -6°  0.3
3          C4-C5-C6-C7 141°; C7-C8-C9-C10 -6°; C9-C10-C11-C12 -169°  6.5
4          C4-C5-C6-C7 -47°; C7-C8-C9-C10 57°; C9-C10-C11-C12 7°     7.5

CO/C=C/[C@@H](O)CC(C)=O:

conformer  shape                                                                                                                         ΔE (kJ/mol)
1          C1-O2-C3-C4 1°; C3-C4-C5-O6 115°; C4-C5-O6-H17 64°; C4-C5-C7-C8 -63°; C5-C7-C8-C9 166°; hydrogen bond O6-H···O10 2.09 Å       0.0
2          C1-O2-C3-C4 0°; C3-C4-C5-O6 117°; C4-C5-O6-H17 -54°; C4-C5-C7-C8 177°; C5-C7-C8-C9 107°                                       2.1
3          C1-O2-C3-C4 -1°; C3-C4-C5-O6 -124°; C4-C5-O6-H17 -170°; C4-C5-C7-C8 179°; C5-C7-C8-C9 -176°; hydrogen bond O6-H···O10 2.09 Å  2.3
4          C1-O2-C3-C4 0°; C3-C4-C5-O6 124°; C4-C5-O6-H17 -51°; C4-C5-C7-C8 73°; C5-C7-C8-C9 -162°                                       3.6
5          C1-O2-C3-C4 0°; C3-C4-C5-O6 124°; C4-C5-O6-H17 -51°; C4-C5-C7-C8 66°; C5-C7-C8-C9 -124°                                       5.1